Enthalpies of isomers, calculated (isolated molecules, 298.15 K)

C5H7BrO2 (±0.8 kJ/mol)

isomer,ΔH relative to the lowest isomer listed (kJ/mol)
CC(=O)O/C=C/CBr,1
CC(=O)O/C=C\CBr,0

C11H17FN6O3S (±1.3 kJ/mol)

isomer,ΔH relative to the lowest isomer listed (kJ/mol)
NCn1nccc1/N=N/[C@H]1CC[C@@H](F)[C@@H](C=O)[C@H]1S(N)(=O)=O,10
NCn1nccc1/N=N/[C@H]1CC[C@@H](F)[C@H](C=O)[C@H]1S(N)(=O)=O,5
NCn1nccc1/N=N/[C@H]1CC[C@H](F)[C@H](C=O)[C@@H]1S(N)(=O)=O,3
NCn1nccc1/N=N/[C@H]1CC[C@@H](F)[C@@H](C=O)[C@@H]1S(N)(=O)=O,0

C20H33N3 (±4 kJ/mol)

isomer,ΔH relative to the lowest isomer listed (kJ/mol)
CN(C)c1cccc(CCC[C@H]2CN[C@@H]3CCCCN[C@H]3C2)c1,60
NCC1(CN[C@H]2C[C@@H](Cc3ccccc3)CCN2)CCCCC1,0

C4H6N6O3 (±2 kJ/mol)

isomer,ΔH relative to the lowest isomer listed (kJ/mol)
COc1nnc(NN)c([N+](=O)[O-])n1,469
CCNC(=O)n1nnc([N+](=O)[O-])n1,368
NC(=O)O/N=C\[C@H](O)n1cnnn1,227
COC(=O)Nc1nnn(C(N)=O)n1,0

C11H14ClNO (±1 kJ/mol)

isomer,ΔH relative to the lowest isomer listed (kJ/mol)
O[C@H](c1cccnc1)[C@@H]1CC[C@@H](Cl)C1,3
O[C@H](c1cccnc1)[C@H]1CC[C@H](Cl)C1,2
O[C@H](c1cccnc1)[C@@H]1CC[C@H](Cl)C1,1
O[C@H](c1cccnc1)[C@H]1CC[C@@H](Cl)C1,0

C7H10ClF2NO (±0.9 kJ/mol)

isomer,ΔH relative to the lowest isomer listed (kJ/mol)
O/N=C\[C@]1(Cl)CC[C@H](F)[C@H](F)C1,11
O/N=C/[C@]1(Cl)CC[C@@H](F)[C@@H](F)C1,3
O/N=C/[C@]1(Cl)CC[C@@H](F)[C@H](F)C1,2
O/N=C/[C@]1(Cl)CC[C@H](F)[C@H](F)C1,0